Conformers (computed, gas phase, atoms numbered as in the SMILES, hydrogens last, machine-learned potential, ±0.1 kcal/mol)

**CS[C@]1(Cl)Nc2nn(/C=C/CN)nc21**

| conformer | shape | ΔE (kcal/mol) |
| --- | --- | --- |
| 1 | C1-S2-C3-Cl4 -179°; N7-N8-C9-C10 0°; C9-C10-C11-N12 8°; C10-C11-N12-H23 72° | 0.00 |
| 2 | C1-S2-C3-Cl4 -179°; N7-N8-C9-C10 1°; C9-C10-C11-N12 -123°; C10-C11-N12-H23 65° | 0.19 |
| 3 | C1-S2-C3-Cl4 -179°; N7-N8-C9-C10 0°; C9-C10-C11-N12 -1°; C10-C11-N12-H23 -59° | 0.28 |
| 4 | C1-S2-C3-Cl4 -68°; N7-N8-C9-C10 178°; C9-C10-C11-N12 8°; C10-C11-N12-H23 -171° | 1.48 |

**CC(C)(O)Cc1cnc(NC/C=N/c2ccccc2)cc1C=O**

| conformer | shape | ΔE (kcal/mol) |
| --- | --- | --- |
| 1 | C1-C2-O4-H30 167°; C1-C2-C5-C6 -63°; C2-C5-C6-C7 93°; N8-C9-N10-C11 -10°; C9-N10-C11-C12 -165°; hydrogen bond O4-H···O23 1.98 Å | 0.00 |
| 2 | C1-C2-O4-H30 -169°; C1-C2-C5-C6 -52°; C2-C5-C6-C7 -83°; N8-C9-N10-C11 -11°; C9-N10-C11-C12 -165° | 2.50 |
| 3 | C1-C2-O4-H30 59°; C1-C2-C5-C6 64°; C2-C5-C6-C7 -94°; N8-C9-N10-C11 -11°; C9-N10-C11-C12 -165° | 3.19 |
| 4 | C1-C2-O4-H30 -53°; C1-C2-C5-C6 -54°; C2-C5-C6-C7 -81°; N8-C9-N10-C11 -13°; C9-N10-C11-C12 -73° | 4.17 |
| 5 | C1-C2-O4-H30 58°; C1-C2-C5-C6 62°; C2-C5-C6-C7 -87°; N8-C9-N10-C11 163°; C9-N10-C11-C12 -57° | 5.14 |